# Computed effects of one substituent (isolated molecules, 298.15 K, ±2 kJ/mol)

## Addition of hydrogen cyanide to the carbonyl group with C#N

substituent: molecule, product, reaction enthalpy (kJ/mol)
- carbamoyl: CS(=O)(=O)CC(=O)CC(N)=O, CS(=O)(=O)CC(O)(C#N)CC(N)=O, -55.3
- amino: CS(=O)(=O)CC(=O)CN, CS(=O)(=O)CC(O)(C#N)CN, -54.9
- chloro: CS(=O)(=O)CC(=O)CCl, CS(=O)(=O)CC(O)(C#N)CCl, -54.9
- mercapto: CS(=O)(=O)CC(=O)CS, CS(=O)(=O)CC(O)(C#N)CS, -52.8
- cyclopropyl: CS(=O)(=O)CC(=O)CC1CC1, CS(=O)(=O)CC(O)(C#N)CC1CC1, -52.0
- hydroxy: CS(=O)(=O)CC(=O)CO, CS(=O)(=O)CC(O)(C#N)CO, -51.7
- cyano: CS(=O)(=O)CC(=O)CC#N, CS(=O)(=O)CC(O)(C#N)CC#N, -51.6
- methyl: CCC(=O)CS(C)(=O)=O, CCC(O)(C#N)CS(C)(=O)=O, -49.5
- nitro: CS(=O)(=O)CC(=O)C[N+](=O)[O-], CS(=O)(=O)CC(O)(C#N)C[N+](=O)[O-], -49.1
- trifluoromethyl: CS(=O)(=O)CC(=O)CC(F)(F)F, CS(=O)(=O)CC(O)(C#N)CC(F)(F)F, -46.2
- trifluoromethoxy: CS(=O)(=O)CC(=O)COC(F)(F)F, CS(=O)(=O)CC(O)(C#N)COC(F)(F)F, -45.8
- acetoxy: CC(=O)OCC(=O)CS(C)(=O)=O, CC(=O)OCC(O)(C#N)CS(C)(=O)=O, -42.3

## Bond dissociation enthalpy

substituent: molecule, product, bond dissociation enthalpy (kJ/mol)
- carbamoyl: NC(=O)COC(=O)c1cccc(N)c1, NC(=O)COC(=O)c1[c]c(N)ccc1 + [H], 475.9
- ethyl: CCCOC(=O)c1cccc(N)c1, CCCOC(=O)c1[c]c(N)ccc1 + [H], 478.4
- H: COC(=O)c1cccc(N)c1, COC(=O)c1[c]c(N)ccc1 + [H], 478.6
- cyclopropyl: Nc1cccc(C(=O)OCC2CC2)c1, Nc1[c]c(C(=O)OCC2CC2)ccc1 + [H], 478.7
- hydroxymethyl: Nc1cccc(C(=O)OCCO)c1, Nc1[c]c(C(=O)OCCO)ccc1 + [H], 478.9
- hydroxy: Nc1cccc(C(=O)OCO)c1, Nc1[c]c(C(=O)OCO)ccc1 + [H], 479.0
- fluoro: Nc1cccc(C(=O)OCF)c1, Nc1[c]c(C(=O)OCF)ccc1 + [H], 479.1
- acetamido: CC(=O)NCOC(=O)c1cccc(N)c1, CC(=O)NCOC(=O)c1[c]c(N)ccc1 + [H], 479.2
- ethynyl: C#CCOC(=O)c1cccc(N)c1, C#CCOC(=O)c1[c]c(N)ccc1 + [H], 479.2
- dimethylamino: CN(C)COC(=O)c1cccc(N)c1, CN(C)COC(=O)c1[c]c(N)ccc1 + [H], 479.6
- formyl: Nc1cccc(C(=O)OCC=O)c1, Nc1[c]c(C(=O)OCC=O)ccc1 + [H], 480.4
- methoxy: COCOC(=O)c1cccc(N)c1, COCOC(=O)c1[c]c(N)ccc1 + [H], 480.8

## Deprotonation enthalpy

substituent: molecule, product, deprotonation enthalpy (kJ/mol)
- carboxy: N#CCC(C(=O)O)C(=O)O, N#CCC(C(=O)[O-])C(=O)O, 1297.6
- methylsulfonyl: CS(=O)(=O)C(CC#N)C(=O)O, CS(=O)(=O)C(CC#N)C(=O)[O-], 1333.7
- acetyl: CC(=O)C(CC#N)C(=O)O, CC(=O)C(CC#N)C(=O)[O-], 1352.7
- ethynyl: C#CC(CC#N)C(=O)O, C#CC(CC#N)C(=O)[O-], 1371.9
- amino: N#CCC(N)C(=O)O, N#CCC(N)C(=O)[O-], 1376.4
- aminomethyl: N#CCC(CN)C(=O)O, N#CCC(CN)C(=O)[O-], 1383.2
- H: N#CCCC(=O)O, N#CCCC(=O)[O-], 1396.7